**Calculated bonds broken and formed (gas phase, 298.15 K, bond dissociation enthalpies in kcal/mol, from a machine-learned potential, ±0.5 kcal/mol)**

O=P(O)(O)CCCO + hydrogen, [H][H] → ethanol, CCO + methylphosphonic acid, CP(=O)(O)O: ΔH -6.3 kcal/mol
  broken: C-C in O=P(O)(O)CCCO 95.4, H-H in hydrogen, [H][H] 104.1
  formed: C-H in ethanol, CCO 101.9, C-H in methylphosphonic acid, CP(=O)(O)O 103.9

O=P(O)(O)CCCl + chloromethane, CCl → CC(Cl)CP(=O)(O)O + hydrogen chloride, Cl: ΔH -10.9 kcal/mol
  broken: C-H in O=P(O)(O)CCCl 98.0, C-Cl in chloromethane, CCl 83.6
  formed: C-C in CC(Cl)CP(=O)(O)O 89.5, H-Cl in hydrogen chloride, Cl 103.0